# Reaction thermochemistry, calculated (isolated molecules, 298.15 K, ±0.8 kcal/mol)

reaction: reaction enthalpy (kcal/mol), Gibbs energy of reaction (kcal/mol), log10 K
- NCC(Cl)C(=O)c1cccc(F)c1 + Cl ⇌ NCCC(=O)c1cccc(F)c1 + ClCl: 27.5, 26.7, -19.5
- NCCC(=O)c1ccc(Cl)c(F)c1 + Cl ⇌ NCCC(=O)c1cccc(F)c1 + ClCl: 26.6, 26.0, -19.1
- NCCC(=O)c1cc(F)cc(Cl)c1 + Cl ⇌ NCCC(=O)c1cccc(F)c1 + ClCl: 28.1, 27.5, -20.2
- CC(=O)c1cccc(F)c1 + CCN ⇌ NCCC(=O)c1cccc(F)c1 + C: -3.9, -1.3, 1.0
- NCCC(O)c1cccc(F)c1 ⇌ NCCC(=O)c1cccc(F)c1 + [H][H]: 14.5, 5.4, -4.0
- NCCC(=O)c1cc(F)cc([N+](=O)[O-])c1 + O ⇌ NCCC(=O)c1cccc(F)c1 + O[N+](=O)[O-]: 28.4, 27.0, -19.8
- NC(Cl)CC(=O)c1cccc(F)c1 + Cl ⇌ NCCC(=O)c1cccc(F)c1 + ClCl: 33.8, 32.7, -24.0
- CN=C(CCN)c1cccc(F)c1 + O ⇌ NCCC(=O)c1cccc(F)c1 + CN: -1.2, -2.6, 1.9
- CN=C(CCN)c1cccc(S)c1 + O ⇌ NCCC(=O)c1cccc(S)c1 + CN: -1.3, -2.7, 2.0
- NCCC(=O)c1cc(S)cc([N+](=O)[O-])c1 + O ⇌ NCCC(=O)c1cccc(S)c1 + O[N+](=O)[O-]: 29.0, 27.6, -20.2
- NCCC(O)(O)c1cccc(S)c1 ⇌ NCCC(=O)c1cccc(S)c1 + O: 6.3, -5.8, 4.2
- NCCC(=NO)c1cccc(S)c1 + O ⇌ NCCC(=O)c1cccc(S)c1 + NO: 8.8, 7.2, -5.2
- N#CC(O)(CCN)c1cccc(S)c1 ⇌ NCCC(=O)c1cccc(S)c1 + C#N: 11.5, -0.3, 0.2
- NCC(Cl)C(=O)c1cccc(S)c1 + Cl ⇌ NCCC(=O)c1cccc(S)c1 + ClCl: 27.7, 26.9, -19.7
- NC(Cl)CC(=O)c1cccc(S)c1 + Cl ⇌ NCCC(=O)c1cccc(S)c1 + ClCl: 33.7, 32.9, -24.1
- NCCC(=O)c1cccc(S)c1Cl + Cl ⇌ NCCC(=O)c1cccc(S)c1 + ClCl: 24.3, 23.9, -17.5
- NCc1cccc(C(O)(O)CC(=O)O)c1 ⇌ NCc1cccc(C(=O)CC(=O)O)c1 + O: 6.3, -5.5, 4.1
- N#CC(O)(CC(=O)O)c1cccc(CN)c1 ⇌ NCc1cccc(C(=O)CC(=O)O)c1 + C#N: 9.7, -1.8, 1.3
- NCc1cccc(C(O)CC(=O)O)c1 ⇌ NCc1cccc(C(=O)CC(=O)O)c1 + [H][H]: 15.3, 6.5, -4.8
- NCc1cccc(C(CC(=O)O)=NO)c1 + O ⇌ NCc1cccc(C(=O)CC(=O)O)c1 + NO: 10.0, 7.8, -5.7
- CCC(=O)O + NCc1cccc(C=O)c1 ⇌ NCc1cccc(C(=O)CC(=O)O)c1 + C: -6.2, -3.1, 2.3
- NCc1cccc(C(=O)CC(=O)O)c1Cl + Cl ⇌ NCc1cccc(C(=O)CC(=O)O)c1 + ClCl: 24.4, 23.5, -17.2
- NCc1cccc(C(=O)C(Cl)C(=O)O)c1 + Cl ⇌ NCc1cccc(C(=O)CC(=O)O)c1 + ClCl: 21.9, 20.9, -15.3
- NC(Cl)c1cccc(C(=O)CC(=O)O)c1 + Cl ⇌ NCc1cccc(C(=O)CC(=O)O)c1 + ClCl: 33.2, 32.0, -23.5